## Conformers, computed (gas phase, atoms numbered as in the SMILES, hydrogens last, machine-learned potential, ±0.1 kcal/mol)

### CN(CCO)c1cc(NS(=O)(=O)c2ccc(O)cc2S)ccc1F

| conformer | shape | relative energy (kcal/mol) |
| --- | --- | --- |
| 1 | C1-N2-C3-C4 155°; N2-C3-C4-O5 -58°; C3-C4-O5-H32 45°; C1-N2-C6-C7 117°; C7-C8-N9-S10 -63° | 0.00 |
| 2 | C1-N2-C3-C4 91°; N2-C3-C4-O5 -174°; C3-C4-O5-H32 -73°; C1-N2-C6-C7 8°; C7-C8-N9-S10 -105° | 1.34 |
| 3 | C1-N2-C3-C4 -85°; N2-C3-C4-O5 -69°; C3-C4-O5-H32 -171°; C1-N2-C6-C7 158°; C7-C8-N9-S10 -108° | 2.95 |
| 4 | C1-N2-C3-C4 -151°; N2-C3-C4-O5 -169°; C3-C4-O5-H32 -163°; C1-N2-C6-C7 132°; C7-C8-N9-S10 67° | 3.93 |
| 5 | C1-N2-C3-C4 -85°; N2-C3-C4-O5 178°; C3-C4-O5-H32 -66°; C1-N2-C6-C7 90°; C7-C8-N9-S10 -105° | 4.11 |

### CS/C(=N/O)c1c(C)cccc1NC(=O)[C@H]1C[C@H](NO)SCN1

| conformer | shape | relative energy (kcal/mol) |
| --- | --- | --- |
| 1 | C1-S2-C3-N4 2°; C3-N4-O5-H27 179°; S2-C3-C6-C7 -98°; C11-C12-N13-C14 8°; C12-N13-C14-O15 -3°; hydrogen bond N13-H···N23 2.03 Å | 0.00 |
| 2 | C1-S2-C3-N4 6°; C3-N4-O5-H27 -180°; S2-C3-C6-C7 -98°; C11-C12-N13-C14 17°; C12-N13-C14-O15 -8°; C14 on C16 equatorial; N19 on C18 axial; hydrogen bond N13-H···N23 2.11 Å | 0.70 |
| 3 | C1-S2-C3-N4 6°; C3-N4-O5-H27 180°; S2-C3-C6-C7 -98°; C11-C12-N13-C14 19°; C12-N13-C14-O15 -9°; C14 on C16 equatorial; N19 on C18 axial; hydrogen bond N13-H···N23 2.12 Å | 1.53 |
| 4 | C1-S2-C3-N4 -2°; C3-N4-O5-H27 -178°; S2-C3-C6-C7 -85°; C11-C12-N13-C14 8°; C12-N13-C14-O15 3°; C14 on C16 equatorial; N19 on C18 axial | 2.33 |
| 5 | C1-S2-C3-N4 -175°; C3-N4-O5-H27 180°; S2-C3-C6-C7 -102°; C11-C12-N13-C14 33°; C12-N13-C14-O15 -13°; C14 on C16 equatorial; N19 on C18 axial | 4.49 |